Vibrations of CC(C)CN(C)/C=C\c1ccc(F)cc1, C13H18FN, calculated (isolated molecules, harmonic)

Vibrational wavenumbers, cm⁻¹: 28, 44, 68, 85, 107, 152, 165, 199, 232, 233, 261, 272, 317, 326, 355, 385, 412, 424, 427, 461, 498, 500, 563, 641, 706, 722, 751, 785, 833, 834, 847, 858, 891, 924, 940, 950, 963, 981, 985, 992, 1034, 1055, 1110, 1132, 1145, 1170, 1176, 1211, 1213, 1222, 1245, 1264, 1300, 1317, 1330, 1348, 1361, 1382, 1406, 1412, 1426, 1436, 1450, 1472, 1493, 1496, 1502, 1508, 1511, 1516, 1522, 1550, 1632, 1655, 1688, 2951, 2965, 3028, 3030, 3033, 3099, 3100, 3102, 3108, 3113, 3115, 3127, 3142, 3173, 3181, 3200, 3212, 3214
Zero-point energy: 746 kJ/mol
Entropy at 298.15 K (vibrations below 60 cm^-1 counted as 60): 514.2 J/(mol K)
Rotational constants (GHz): 0.883, 0.362, 0.290